Enthalpies of isomers, computed (gas phase, 298.15 K)

C12H20O2 (±0.2 kcal/mol)

isomer: relative enthalpy (kcal/mol)
- C=C[C@H](OC/C=C/[C@@H]1CO1)C(C)(C)C: 0.0
- C=C[C@H](OC/C=C/[C@H]1CO1)C(C)(C)C: 0.3
- C=C[C@H](OC/C=C\[C@@H]1CO1)C(C)(C)C: 0.6
- C=C[C@H](OC/C=C\[C@H]1CO1)C(C)(C)C: 2.2

C11H19N3O2 (±0.7 kcal/mol)

- CC(=O)[C@]1(C(N)=O)NC[C@@H]2CCCC[C@H]2N1: 0.0
- OCC[C@H]1CC[C@](O)(CCc2nnc[nH]2)C1: 24.9

C14H16O2S (±0.3 kcal/mol)

- O=C(Oc1ccccc1)[C@H]1CC[C@H]2CCS[C@H]21: 0.0
- O=C(Oc1ccccc1)[C@H]1CC[C@@H]2CCS[C@@H]21: 0.1
- O=C(Oc1ccccc1)[C@H]1CC[C@@H]2CCS[C@H]21: 7.2
- O=C(Oc1ccccc1)[C@H]1CC[C@H]2CCS[C@@H]21: 7.6

C4H8O3S (±0.4 kcal/mol)

- O=C(O)CSCCO: 0.0
- COC(=O)[C@H](O)SC: 8.8
- CSCOC(=O)CO: 9.8

C11H13N (±0.2 kcal/mol)

- N#C/C=C/C=C/C=C/C1CCC1: 0.0
- N#C/C=C/C=C/C=C\C1CCC1: 1.3
- N#C/C=C/C=C\C=C\C1CCC1: 1.5
- N#C/C=C/C=C\C=C/C1CCC1: 3.1

C16H20N2OS (±0.3 kcal/mol)

- N#C[C@H]1CO[C@H]2[C@H](CSc3ccccc3)CCN[C@@H]2C1: 0.0
- N#C[C@H]1CO[C@H]2[C@@H](CSc3ccccc3)CCN[C@@H]2C1: 3.2
- N#C[C@H]1CO[C@H]2[C@H](CSc3ccccc3)CCN[C@H]2C1: 4.4
- N#C[C@H]1CO[C@H]2[C@@H](CSc3ccccc3)CCN[C@H]2C1: 4.9